**Deprotonation enthalpies, calculated (isolated molecules, 298.15 K, ±0.02 eV)**

**CC(=O)NCc1ccc(Cl)cc1**

ion formed: atom, deprotonation enthalpy (eV)
CC(=O)[N-]Cc1ccc(Cl)cc1: N, 15.270
[CH2-]C(=O)NCc1ccc(Cl)cc1: C, 16.019

**CC(=O)NCc1ccc(F)cc1**

CC(=O)[N-]Cc1ccc(F)cc1: N, 15.324
[CH2-]C(=O)NCc1ccc(F)cc1: C, 16.060

**CC(=O)NCc1ccco1**

CC(=O)[N-]Cc1ccco1: N, 15.428
[CH2-]C(=O)NCc1ccco1: C, 16.214